# Enthalpies of homolysis, computed (isolated molecules, 298.15 K, from a machine-learned potential, ±0.019 eV)

## O=C(Cl)CCCO

bond,radicals formed,enthalpy of homolysis (eV)
O-H,[O]CCCC(=O)Cl + hydrogen atom ([H]),4.562
C-H,O=C(Cl)C[CH]CO + hydrogen atom ([H]),4.362
C-O,[CH2]CCC(=O)Cl + hydroxyl radical ([OH]),4.121
C-H,O=C(Cl)CC[CH]O + hydrogen atom ([H]),4.089
C-H,O=C(Cl)[CH]CCO + hydrogen atom ([H]),4.066
C-C,O=[C]Cl + [CH2]CCO,3.831
C-C,[CH2]CC(=O)Cl + [CH2]O,3.802
C-C,[CH2]C(=O)Cl + [CH2]CO,3.763
C-Cl,O=[C]CCCO + chlorine atom ([Cl]),3.679

## O=C(Cl)CO

bond,radicals formed,enthalpy of homolysis (eV)
O-H,[O]CC(=O)Cl + hydrogen atom ([H]),4.716
C-O,[CH2]C(=O)Cl + hydroxyl radical ([OH]),3.871
C-Cl,O=[C]CO + chlorine atom ([Cl]),3.679
C-C,O=[C]Cl + [CH2]O,3.608
C-H,O=C(Cl)[CH]O + hydrogen atom ([H]),3.568

## O=C(Cl)C[N+](=O)[O-]

bond,radicals formed,enthalpy of homolysis (eV)
C-H,O=C(Cl)[CH][N+](=O)[O-] + hydrogen atom ([H]),4.281
C-Cl,O=[C]C[N+](=O)[O-] + chlorine atom ([Cl]),3.571
C-C,O=[C]Cl + [CH2][N+](=O)[O-],3.434
C-N,[CH2]C(=O)Cl + O=[N+][O-],2.122

## O=C(Cl)C[SiH3]

bond,radicals formed,enthalpy of homolysis (eV)
C-H,O=C(Cl)[CH][SiH3] + hydrogen atom ([H]),4.166
Si-H,O=C(Cl)C[SiH2] + hydrogen atom ([H]),4.009
C-C,O=[C]Cl + [CH2][SiH3],3.718
C-Cl,O=[C]C[SiH3] + chlorine atom ([Cl]),3.641
C-Si,[CH2]C(=O)Cl + [SiH3],3.613

## O=C(Cl)Cc1ccc(F)cc1

bond,radicals formed,enthalpy of homolysis (eV)
C-F,O=C(Cl)Cc1cc[c]cc1 + fluorine atom ([F]),5.487
C-H,O=C(Cl)Cc1c[c]c(F)cc1 + hydrogen atom ([H]),5.007
C-H,O=C(Cl)Cc1[c]cc(F)cc1 + hydrogen atom ([H]),4.912
C-C,[CH2]C(=O)Cl + Fc1cc[c]cc1,4.260
C-Cl,O=[C]Cc1ccc(F)cc1 + chlorine atom ([Cl]),3.649
C-H,O=C(Cl)[CH]c1ccc(F)cc1 + hydrogen atom ([H]),3.601
C-C,O=[C]Cl + [CH2]c1ccc(F)cc1,3.201

## O=C(Cl)Cc1ccccc1

bond,radicals formed,enthalpy of homolysis (eV)
C-H,O=C(Cl)Cc1cc[c]cc1 + hydrogen atom ([H]),4.903
C-H,O=C(Cl)Cc1[c]cccc1 + hydrogen atom ([H]),4.899
C-H,O=C(Cl)Cc1c[c]ccc1 + hydrogen atom ([H]),4.896
C-C,[CH2]C(=O)Cl + phenyl radical ([c]1ccccc1),4.236
C-Cl,O=[C]Cc1ccccc1 + chlorine atom ([Cl]),3.652
C-H,O=C(Cl)[CH]c1ccccc1 + hydrogen atom ([H]),3.614
C-C,O=[C]Cl + benzyl radical ([CH2]c1ccccc1),3.207

## O=C(F)CCCO

bond,radicals formed,enthalpy of homolysis (eV)
C-F,O=[C]CCCO + fluorine atom ([F]),5.294
O-H,[O]CCCC(=O)F + hydrogen atom ([H]),4.561
C-H,O=C(F)C[CH]CO + hydrogen atom ([H]),4.335
C-C,O=[C]F + [CH2]CCO,4.251
C-O,[CH2]CCC(=O)F + hydroxyl radical ([OH]),4.124
C-H,O=C(F)CC[CH]O + hydrogen atom ([H]),4.096
C-H,O=C(F)[CH]CCO + hydrogen atom ([H]),4.094
C-C,[CH2]CC(=O)F + [CH2]O,3.802
C-C,[CH2]C(=O)F + [CH2]CO,3.785

## O=C(F)CCc1ccccc1

bond,radicals formed,enthalpy of homolysis (eV)
C-F,O=[C]CCc1ccccc1 + fluorine atom ([F]),5.268
C-H,O=C(F)CCc1cc[c]cc1 + hydrogen atom ([H]),4.900
C-H,O=C(F)CCc1c[c]ccc1 + hydrogen atom ([H]),4.886
C-H,O=C(F)CCc1[c]cccc1 + hydrogen atom ([H]),4.869
C-C,[CH2]CC(=O)F + phenyl radical ([c]1ccccc1),4.461
C-C,O=[C]F + [CH2]Cc1ccccc1,4.220
C-H,O=C(F)[CH]Cc1ccccc1 + hydrogen atom ([H]),4.096
C-H,O=C(F)C[CH]c1ccccc1 + hydrogen atom ([H]),3.883
C-C,[CH2]C(=O)F + benzyl radical ([CH2]c1ccccc1),3.213